## Reaction enthalpies from bond strengths, calculated (gas phase, 298.15 K, bond dissociation enthalpies in kJ/mol, from a machine-learned potential, ±2 kJ/mol)

COC=CCOC + ClCl (chlorine) → COCC=COCCl + Cl (hydrogen chloride); broken C-H in COC=CCOC 412.2, Cl-Cl in ClCl (chlorine) 242.0; formed C-Cl in COCC=COCCl 347.1, H-Cl in Cl (hydrogen chloride) 431.1; ΔH 654.2 - 778.2 = -124.0 kJ/mol

COC=CCc1ccccc1 + ClCl (chlorine) → Cl (hydrogen chloride) + COC=CCc1ccccc1Cl; broken H-C in COC=CCc1ccccc1 472.4, Cl-Cl in ClCl (chlorine) 242.0; formed H-Cl in Cl (hydrogen chloride) 431.1, C-Cl in COC=CCc1ccccc1Cl 408.4; ΔH 714.4 - 839.5 = -125.1 kJ/mol

COC=CN + OO (hydrogen peroxide) → COC(O)=CN + O (water); broken C-H in COC=CN 463.0, O-O in OO (hydrogen peroxide) 209.5; formed C-O in COC(O)=CN 462.7, H-O in O (water) 496.4; ΔH 672.5 - 959.1 = -286.6 kJ/mol